Reaction thermochemistry, computed (isolated molecules, 298.15 K, from a machine-learned potential, ±3 kJ/mol)

{"reaction": "NC(CO)C(=O)OCF + ClCl ⇌ NC(C(=O)OCF)C(O)Cl + Cl", "type": "chlorination of a saturated carbon", "delta_h_kj_per_mol": -135.2, "gibbs_energy_of_reaction_kj_per_mol": -130.5, "log10_k": 22.9}
{"reaction": "NC(CO)C(=O)OCF + C ⇌ CC(=O)OCF + NCCO", "type": "exchange of groups with methane", "delta_h_kj_per_mol": 17.2, "gibbs_energy_of_reaction_kj_per_mol": 6.8, "log10_k": -1.2}
{"reaction": "NC(CO)C(=O)OCF ⇌ C=C(N)C(=O)OCF + O", "type": "loss of water", "delta_h_kj_per_mol": 15.5, "gibbs_energy_of_reaction_kj_per_mol": -30.3, "log10_k": 5.3}
{"reaction": "NC(CO)C(=O)OCF + O ⇌ NC(CO)C(=O)O + OCF", "type": "hydrolysis of the C(=O)-O bond", "delta_h_kj_per_mol": -2.5, "gibbs_energy_of_reaction_kj_per_mol": -5.6, "log10_k": 1.0}
{"reaction": "NC(CO)C(=O)OCF ⇌ NC(C=O)C(=O)OCF + [H][H]", "type": "loss of hydrogen from the alcohol", "delta_h_kj_per_mol": 87.5, "gibbs_energy_of_reaction_kj_per_mol": 49.9, "log10_k": -8.7}
{"reaction": "NC(CO)C(=O)OCF + ClCl ⇌ NC(CO)C(=O)OC(F)Cl + Cl", "type": "chlorination of a saturated carbon", "delta_h_kj_per_mol": -118.2, "gibbs_energy_of_reaction_kj_per_mol": -114.9, "log10_k": 20.1}
{"reaction": "NC(CO)C(=O)OCF + C ⇌ CCO + NCC(=O)OCF", "type": "exchange of groups with methane", "delta_h_kj_per_mol": 27.4, "gibbs_energy_of_reaction_kj_per_mol": 15.7, "log10_k": -2.7}
{"reaction": "NC(CO)C(=O)OCO ⇌ NC(CO)C(=O)OC=O + [H][H]", "type": "loss of hydrogen from the alcohol", "delta_h_kj_per_mol": 67.6, "gibbs_energy_of_reaction_kj_per_mol": 27.2, "log10_k": -4.8}
{"reaction": "NC(CO)C(=O)OCO + ClCl ⇌ NC(CO)C(=O)OC(O)Cl + Cl", "type": "chlorination of a saturated carbon", "delta_h_kj_per_mol": -122.8, "gibbs_energy_of_reaction_kj_per_mol": -118.2, "log10_k": 20.7}
{"reaction": "NC(CO)C(=O)OCO + O ⇌ NC(CO)C(=O)O + OCO", "type": "hydrolysis of the C(=O)-O bond", "delta_h_kj_per_mol": 12.9, "gibbs_energy_of_reaction_kj_per_mol": 9.4, "log10_k": -1.6}
{"reaction": "NC(CO)C(=O)OCO + ClCl ⇌ NC(Cl)(CO)C(=O)OCO + Cl", "type": "chlorination of a saturated carbon", "delta_h_kj_per_mol": -120.2, "gibbs_energy_of_reaction_kj_per_mol": -118.3, "log10_k": 20.7}
{"reaction": "NC(CO)C(=O)OCO ⇌ NC(C=O)C(=O)OCO + [H][H]", "type": "loss of hydrogen from the alcohol", "delta_h_kj_per_mol": 87.0, "gibbs_energy_of_reaction_kj_per_mol": 49.3, "log10_k": -8.6}
{"reaction": "NC(CO)C(=O)OCO + C ⇌ CC(N)C(=O)OCO + CO", "type": "exchange of groups with methane", "delta_h_kj_per_mol": 30.4, "gibbs_energy_of_reaction_kj_per_mol": 20.5, "log10_k": -3.6}
{"reaction": "NC(CO)C(=O)OCO ⇌ C=C(N)C(=O)OCO + O", "type": "loss of water", "delta_h_kj_per_mol": 15.6, "gibbs_energy_of_reaction_kj_per_mol": -30.1, "log10_k": 5.3}
{"reaction": "NC(CO)C(=O)OCO + C ⇌ CC(N)CO + O=COCO", "type": "exchange of groups with methane", "delta_h_kj_per_mol": 36.5, "gibbs_energy_of_reaction_kj_per_mol": 29.1, "log10_k": -5.1}
{"reaction": "NC(Cl)C(=O)OCF + ClCl ⇌ NC(Cl)(Cl)C(=O)OCF + Cl", "type": "chlorination of a saturated carbon", "delta_h_kj_per_mol": -97.2, "gibbs_energy_of_reaction_kj_per_mol": -93.6, "log10_k": 16.4}
{"reaction": "NC(Cl)C(=O)OCF + ClCl ⇌ NC(Cl)C(=O)OC(F)Cl + Cl", "type": "chlorination of a saturated carbon", "delta_h_kj_per_mol": -116.4, "gibbs_energy_of_reaction_kj_per_mol": -113.1, "log10_k": 19.8}
{"reaction": "NC(Cl)C(=O)OCF + O ⇌ NC(O)C(=O)OCF + Cl", "type": "exchange of chlorine for hydroxyl", "delta_h_kj_per_mol": 9.6, "gibbs_energy_of_reaction_kj_per_mol": 12.0, "log10_k": -2.1}
{"reaction": "NC(Cl)C(=O)OCF + O ⇌ NC(Cl)C(=O)O + OCF", "type": "hydrolysis of the C(=O)-O bond", "delta_h_kj_per_mol": -1.1, "gibbs_energy_of_reaction_kj_per_mol": -5.8, "log10_k": 1.0}
{"reaction": "NC(Cl)C(=O)OCF + C ⇌ CC(=O)OCF + NCCl", "type": "exchange of groups with methane", "delta_h_kj_per_mol": 0.6, "gibbs_energy_of_reaction_kj_per_mol": -10.4, "log10_k": 1.8}
{"reaction": "NC(Cl)C(=O)OCF + C ⇌ CC(N)Cl + O=COCF", "type": "exchange of groups with methane", "delta_h_kj_per_mol": 16.7, "gibbs_energy_of_reaction_kj_per_mol": 8.9, "log10_k": -1.6}
{"reaction": "NC(F)C(=O)OCBr + ClCl ⇌ NC(F)(Cl)C(=O)OCBr + Cl", "type": "chlorination of a saturated carbon", "delta_h_kj_per_mol": -116.8, "gibbs_energy_of_reaction_kj_per_mol": -112.4, "log10_k": 19.7}
{"reaction": "NC(F)C(=O)OCBr + O ⇌ NC(F)C(=O)O + OCBr", "type": "hydrolysis of the C(=O)-O bond", "delta_h_kj_per_mol": 2.2, "gibbs_energy_of_reaction_kj_per_mol": -4.0, "log10_k": 0.7}
{"reaction": "NC(F)C(=O)OCBr + N ⇌ NCOC(=O)C(N)F + Br", "type": "exchange of bromine for amino", "delta_h_kj_per_mol": -15.1, "gibbs_energy_of_reaction_kj_per_mol": -13.1, "log10_k": 2.3}
{"reaction": "NC(F)C(=O)OCBr + C ⇌ CC(N)F + O=COCBr", "type": "exchange of groups with methane", "delta_h_kj_per_mol": 17.4, "gibbs_energy_of_reaction_kj_per_mol": 8.3, "log10_k": -1.5}
{"reaction": "NC(F)C(=O)OCBr + ClCl ⇌ NC(F)C(=O)OC(Cl)Br + Cl", "type": "chlorination of a saturated carbon", "delta_h_kj_per_mol": -101.2, "gibbs_energy_of_reaction_kj_per_mol": -98.5, "log10_k": 17.2}
{"reaction": "NC(F)C(=O)OCBr + Cl ⇌ NC(F)C(=O)OCCl + Br", "type": "exchange of bromine for chlorine", "delta_h_kj_per_mol": 6.9, "gibbs_energy_of_reaction_kj_per_mol": 6.8, "log10_k": -1.2}
{"reaction": "NC(F)C(=O)OCBr + C ⇌ CC(=O)OCBr + NCF", "type": "exchange of groups with methane", "delta_h_kj_per_mol": 6.1, "gibbs_energy_of_reaction_kj_per_mol": -6.3, "log10_k": 1.1}
{"reaction": "NC(F)C(=O)OCC=O + CO ⇌ COC(O)COC(=O)C(N)F", "type": "addition of methanol to the carbonyl group", "delta_h_kj_per_mol": -56.1, "gibbs_energy_of_reaction_kj_per_mol": -3.1, "log10_k": 0.5}
{"reaction": "NC(F)C(=O)OCC=O + C ⇌ C=O + CCOC(=O)C(N)F", "type": "exchange of groups with methane", "delta_h_kj_per_mol": 26.7, "gibbs_energy_of_reaction_kj_per_mol": 20.6, "log10_k": -3.6}
{"reaction": "NC(F)C(=O)OCC=O + C#N ⇌ N#CC(O)COC(=O)C(N)F", "type": "addition of hydrogen cyanide to the carbonyl group", "delta_h_kj_per_mol": -60.7, "gibbs_energy_of_reaction_kj_per_mol": -14.8, "log10_k": 2.6}
{"reaction": "NC(F)C(=O)OCC=O + OO ⇌ NC(F)C(=O)OCC(=O)O + O", "type": "oxidation of the C(=O)-H group with hydrogen peroxide", "delta_h_kj_per_mol": -369.1, "gibbs_energy_of_reaction_kj_per_mol": -363.4, "log10_k": 63.7}
{"reaction": "NC(F)C(=O)OCC=O + C ⇌ CC(=O)OCC=O + NCF", "type": "exchange of groups with methane", "delta_h_kj_per_mol": -1.0, "gibbs_energy_of_reaction_kj_per_mol": -12.0, "log10_k": 2.1}
{"reaction": "NC(F)C(=O)OCC=O + NO ⇌ NC(F)C(=O)OCC=NO + O", "type": "oxime formation", "delta_h_kj_per_mol": -57.5, "gibbs_energy_of_reaction_kj_per_mol": -51.9, "log10_k": 9.1}
{"reaction": "NC(F)C(=O)OCC=O + ClCl ⇌ NC(F)(Cl)C(=O)OCC=O + Cl", "type": "chlorination of a saturated carbon", "delta_h_kj_per_mol": -112.3, "gibbs_energy_of_reaction_kj_per_mol": -109.0, "log10_k": 19.1}
{"reaction": "NC(F)C(=O)OCC=O + O ⇌ NC(F)C(=O)OCC(O)O", "type": "hydration of the carbonyl group", "delta_h_kj_per_mol": -37.0, "gibbs_energy_of_reaction_kj_per_mol": 13.0, "log10_k": -2.3}
{"reaction": "NC(F)C(=O)OCCO + ClCl ⇌ NC(F)(Cl)C(=O)OCCO + Cl", "type": "chlorination of a saturated carbon", "delta_h_kj_per_mol": -115.4, "gibbs_energy_of_reaction_kj_per_mol": -112.2, "log10_k": 19.7}
{"reaction": "NC(F)C(=O)OCCO ⇌ C=COC(=O)C(N)F + O", "type": "loss of water", "delta_h_kj_per_mol": 39.9, "gibbs_energy_of_reaction_kj_per_mol": -7.2, "log10_k": 1.3}
{"reaction": "NC(F)C(=O)OCCO + O ⇌ NC(F)C(=O)O + OCCO", "type": "hydrolysis of the C(=O)-O bond", "delta_h_kj_per_mol": 17.7, "gibbs_energy_of_reaction_kj_per_mol": 11.7, "log10_k": -2.1}
{"reaction": "NC(F)C(=O)OCCO + C ⇌ CC(=O)OCCO + NCF", "type": "exchange of groups with methane", "delta_h_kj_per_mol": 1.6, "gibbs_energy_of_reaction_kj_per_mol": -8.1, "log10_k": 1.4}
{"reaction": "NC(F)C(=O)OCCO + C ⇌ CCOC(=O)C(N)F + CO", "type": "exchange of groups with methane", "delta_h_kj_per_mol": 22.4, "gibbs_energy_of_reaction_kj_per_mol": 13.5, "log10_k": -2.4}
{"reaction": "NC(F)C(=O)OCCO + ClCl ⇌ NC(F)C(=O)OCC(O)Cl + Cl", "type": "chlorination of a saturated carbon", "delta_h_kj_per_mol": -135.5, "gibbs_energy_of_reaction_kj_per_mol": -129.3, "log10_k": 22.6}
{"reaction": "NC(F)C(=O)OCCO ⇌ NC(F)C(=O)OCC=O + [H][H]", "type": "loss of hydrogen from the alcohol", "delta_h_kj_per_mol": 86.2, "gibbs_energy_of_reaction_kj_per_mol": 50.5, "log10_k": -8.8}
{"reaction": "NC(F)C(=O)OCS + ClCl ⇌ NC(F)C(=O)OC(S)Cl + Cl", "type": "chlorination of a saturated carbon", "delta_h_kj_per_mol": -102.5, "gibbs_energy_of_reaction_kj_per_mol": -100.3, "log10_k": 17.6}
{"reaction": "NC(F)C(=O)OCS + ClCl ⇌ NC(F)(Cl)C(=O)OCS + Cl", "type": "chlorination of a saturated carbon", "delta_h_kj_per_mol": -117.0, "gibbs_energy_of_reaction_kj_per_mol": -113.7, "log10_k": 19.9}
{"reaction": "NC(F)C(=O)OCS + C ⇌ CC(N)F + O=COCS", "type": "exchange of groups with methane", "delta_h_kj_per_mol": 10.8, "gibbs_energy_of_reaction_kj_per_mol": 2.9, "log10_k": -0.5}
{"reaction": "NC(F)C(=O)OCS + C ⇌ CC(=O)OCS + NCF", "type": "exchange of groups with methane", "delta_h_kj_per_mol": 0.2, "gibbs_energy_of_reaction_kj_per_mol": -10.8, "log10_k": 1.9}
{"reaction": "NC(F)C(=O)OCS + O ⇌ NC(F)C(=O)O + OCS", "type": "hydrolysis of the C(=O)-O bond", "delta_h_kj_per_mol": 14.3, "gibbs_energy_of_reaction_kj_per_mol": 7.0, "log10_k": -1.2}
{"reaction": "NC(N)C(=O)OCCO + C ⇌ CCO + COC(=O)C(N)N", "type": "exchange of groups with methane", "delta_h_kj_per_mol": 20.5, "gibbs_energy_of_reaction_kj_per_mol": 8.9, "log10_k": -1.6}
{"reaction": "NC(N)C(=O)OCCO ⇌ C=COC(=O)C(N)N + O", "type": "loss of water", "delta_h_kj_per_mol": 36.9, "gibbs_energy_of_reaction_kj_per_mol": -12.7, "log10_k": 2.2}
{"reaction": "NC(N)C(=O)OCCO + O ⇌ NC(N)C(=O)O + OCCO", "type": "hydrolysis of the C(=O)-O bond", "delta_h_kj_per_mol": 8.3, "gibbs_energy_of_reaction_kj_per_mol": 2.7, "log10_k": -0.5}
{"reaction": "NC(N)C(=O)OCCO + ClCl ⇌ NC(N)(Cl)C(=O)OCCO + Cl", "type": "chlorination of a saturated carbon", "delta_h_kj_per_mol": -149.7, "gibbs_energy_of_reaction_kj_per_mol": -145.8, "log10_k": 25.5}
{"reaction": "NC(N)C(=O)OCCO + ClCl ⇌ NC(N)C(=O)OCC(O)Cl + Cl", "type": "chlorination of a saturated carbon", "delta_h_kj_per_mol": -143.1, "gibbs_energy_of_reaction_kj_per_mol": -138.1, "log10_k": 24.2}
{"reaction": "NC(N)C(=O)OCCO ⇌ NC(N)C(=O)OCC=O + [H][H]", "type": "loss of hydrogen from the alcohol", "delta_h_kj_per_mol": 82.0, "gibbs_energy_of_reaction_kj_per_mol": 44.3, "log10_k": -7.8}
{"reaction": "NC(N)C(=O)OCCO + C ⇌ CC(N)N + O=COCCO", "type": "exchange of groups with methane", "delta_h_kj_per_mol": 29.3, "gibbs_energy_of_reaction_kj_per_mol": 20.6, "log10_k": -3.6}